## Bond strengths, calculated (gas phase, 298.15 K, some bonds left out, ±0.5 kcal/mol)

### COc1cc([N+](=O)[O-])oc1C(=O)O

bond,radicals formed,bond dissociation enthalpy (kcal/mol)
C-O,[CH3] + [O]c1cc([N+](=O)[O-])oc1C(=O)O,64.0
C-O,C[O] + O=C(O)c1[c]cc([N+](=O)[O-])o1,106.2
C-C,COc1[c]oc([N+](=O)[O-])c1 + O=[C]O,111.3
C-O,COc1cc([N+](=O)[O-])oc1[C]=O + [OH],107.6
C-H,[CH2]Oc1cc([N+](=O)[O-])oc1C(=O)O + [H],99.2
C-H,COc1[c]c([N+](=O)[O-])oc1C(=O)O + [H],122.2
O-H,COc1cc([N+](=O)[O-])oc1C([O])=O + [H],110.9

### CC(O)C(O)P(C)C

bond,radicals formed,bond dissociation enthalpy (kcal/mol)
C-C,[CH3] + CP(C)C(O)[CH]O,86.2
C-O,C[CH]C(O)P(C)C + [OH],95.9
C-C,C[CH]O + CP(C)[CH]O,80.8
C-O,CC(O)[CH]P(C)C + [OH],91.6
C-P,CC(O)[CH]O + C[P]C,68.6
C-P,C[P]C(O)C(C)O + [CH3],75.2
C-H,[CH2]C(O)C(O)P(C)C + [H],102.4
C-H,C[C](O)C(O)P(C)C + [H],93.6
O-H,CC([O])C(O)P(C)C + [H],106.1
C-H,CC(O)[C](O)P(C)C + [H],90.3
O-H,CC(O)C([O])P(C)C + [H],96.8
C-H,[CH2]P(C)C(O)C(C)O + [H],100.0

### COC(=O)CC(C)F

bond,radicals formed,bond dissociation enthalpy (kcal/mol)
C-O,[CH3] + CC(F)CC([O])=O,88.7
C-O,C[O] + CC(F)C[C]=O,100.9
C-C,CO[C]=O + [CH2]C(C)F,94.5
C-C,[CH2]C(=O)OC + C[CH]F,87.2
C-C,COC(=O)C[CH]F + [CH3],93.3
C-F,C[CH]CC(=O)OC + [F],114.8
C-H,[CH2]OC(=O)CC(C)F + [H],99.6
C-H,COC(=O)[CH]C(C)F + [H],96.0
C-H,COC(=O)C[C](C)F + [H],99.0
C-H,[CH2]C(F)CC(=O)OC + [H],103.3

### N#CCc1ccon1

bond,radicals formed,bond dissociation enthalpy (kcal/mol)
C-C,[C]#N + [CH2]c1ccon1,109.3
C-C,[CH2]C#N + [c]1ccon1,99.9
C-H,N#C[CH]c1ccon1 + [H],85.6
C-H,N#CCc1[c]con1 + [H],122.3
C-H,N#CCc1c[c]on1 + [H],119.2

### O=C1CC(O)CN1O

bond,radicals formed,bond dissociation enthalpy (kcal/mol)
C-O,O=C1C[CH]CN1O + [OH],94.2
N-O,O=C1CC(O)C[N]1 + [OH],69.7
C-H,O=C1[CH]C(O)CN1O + [H],95.7
C-H,O=C1C[C](O)CN1O + [H],96.1
O-H,[O]C1CC(=O)N(O)C1 + [H],107.2
C-H,O=C1CC(O)[CH]N1O + [H],93.2
O-H,[O]N1CC(O)CC1=O + [H],80.3

### Brc1cccc(CCc2ccccc2)c1

bond,radicals formed,bond dissociation enthalpy (kcal/mol)
C-Br,[Br] + [c]1cccc(CCc2ccccc2)c1,82.5
C-C,Brc1c[c]ccc1 + [CH2]Cc1ccccc1,104.7
C-C,[CH2]c1cccc(Br)c1 + [CH2]c1ccccc1,66.7
C-C,[CH2]Cc1cccc(Br)c1 + [c]1ccccc1,104.3
C-H,Brc1[c]ccc(CCc2ccccc2)c1 + [H],114.2
C-H,Brc1c[c]cc(CCc2ccccc2)c1 + [H],112.6
C-H,Brc1cc[c]c(CCc2ccccc2)c1 + [H],113.1
C-H,Brc1cccc([CH]Cc2ccccc2)c1 + [H],89.3
C-H,Brc1cccc(C[CH]c2ccccc2)c1 + [H],89.4
C-H,Brc1cccc(CCc2[c]cccc2)c1 + [H],112.5
C-H,Brc1cccc(CCc2c[c]ccc2)c1 + [H],112.6
C-H,Brc1cccc(CCc2cc[c]cc2)c1 + [H],113.0
C-H,Brc1[c]c(CCc2ccccc2)ccc1 + [H],113.8